Computed reaction energies (isolated molecules, 298.15 K, ±0.03 eV)

reaction	type	ΔH (eV)
C1CCC2CNCSCCC2C1 + chlorine, ClCl = ClC1NCSCCC2CCCCC21 + hydrogen chloride, Cl	chlorination of a saturated carbon	-1.467
C1CCC2CNCSCCC2C1 + chlorine, ClCl = ClC1CCC2CCSCNCC2C1 + hydrogen chloride, Cl	chlorination of a saturated carbon	-1.460
C1CCC2CNCSCCC2C1 + hydrogen peroxide, OO = O=S1CCC2CCCCC2CNC1 + water, O	oxidation of the sulfur atom with hydrogen peroxide	-2.240
CS(=O)(=O)n1ccc(=O)cc1 + chlorine, ClCl = CS(=O)(=O)n1ccc(=O)c(Cl)c1 + hydrogen chloride, Cl	chlorination of the aromatic ring	-1.141
CS(=O)(=O)n1ccc(=O)cc1 + chlorine, ClCl = O=c1ccn(S(=O)(=O)CCl)cc1 + hydrogen chloride, Cl	chlorination of a saturated carbon	-0.939
CS(=O)(=O)n1ccc(=O)cc1 + chlorine, ClCl = CS(=O)(=O)n1ccc(=O)cc1Cl + hydrogen chloride, Cl	chlorination of the aromatic ring	-0.919
CS(=O)(=O)n1ccc(=O)cc1 + nitric acid, O[N+](=O)[O-] = CS(=O)(=O)n1ccc(=O)cc1[N+](=O)[O-] + water, O	nitration of the aromatic ring with nitric acid	-0.753
CS(=O)(=O)n1ccc(=O)cc1 + nitric acid, O[N+](=O)[O-] = CS(=O)(=O)n1ccc(=O)c([N+](=O)[O-])c1 + water, O	nitration of the aromatic ring with nitric acid	-0.945
COC(=O)c1cc(C(C)=O)nc(C)n1 + water, O = CC(=O)c1cc(C(=O)O)nc(C)n1 + methanol, CO	hydrolysis of the C(=O)-O bond	0.118
COC(=O)c1cc(C(C)=O)nc(C)n1 + nitric acid, O[N+](=O)[O-] = COC(=O)c1nc(C)nc(C(C)=O)c1[N+](=O)[O-] + water, O	nitration of the aromatic ring with nitric acid	-0.739
COC(=O)c1cc(C(C)=O)nc(C)n1 + water, O = COC(=O)c1cc(C(C)(O)O)nc(C)n1	hydration of the carbonyl group	-0.259
COC(=O)c1cc(C(C)=O)nc(C)n1 + chlorine, ClCl = COC(=O)c1cc(C(C)=O)nc(CCl)n1 + hydrogen chloride, Cl	chlorination of a saturated carbon	-1.078
COC(=O)c1cc(C(C)=O)nc(C)n1 + methylamine, CN = CN=C(C)c1cc(C(=O)OC)nc(C)n1 + water, O	imine formation with methylamine	-0.115
COC(=O)c1cc(C(C)=O)nc(C)n1 + methane, C = ethane, CC + COC(=O)c1cc(C=O)nc(C)n1	exchange of groups with methane	0.450
COC(=O)c1cc(C(C)=O)nc(C)n1 + methanol, CO = COC(=O)c1cc(C(C)(O)OC)nc(C)n1	addition of methanol to the carbonyl group	-0.455
COC(=O)c1cc(C(C)=O)nc(C)n1 + chlorine, ClCl = COC(=O)c1nc(C)nc(C(C)=O)c1Cl + hydrogen chloride, Cl	chlorination of the aromatic ring	-0.845